Proton affinities, computed (isolated molecules, 298.15 K, from a machine-learned potential, ±2 kJ/mol)

**NC(=O)c1ccnc(-c2ccccc2)c1**

| ion formed | atom | proton affinity (kJ/mol) |
| --- | --- | --- |
| NC(=O)c1cc[nH+]c(-c2ccccc2)c1 | N | 946.1 |
| NC(=[OH+])c1ccnc(-c2ccccc2)c1 | O | 870.7 |

**NC(=O)c1ccnc(C(=O)O)c1**

| ion formed | atom | proton affinity (kJ/mol) |
| --- | --- | --- |
| NC(=O)c1cc[nH+]c(C(=O)O)c1 | N | 902.4 |
| NC(=O)c1ccnc(C(O)=[OH+])c1 | O | 838.5 |
| NC(=[OH+])c1ccnc(C(=O)O)c1 | O | 833.9 |

**NC(=O)c1ccnc(C(F)(F)F)c1**

| ion formed | atom | proton affinity (kJ/mol) |
| --- | --- | --- |
| NC(=O)c1cc[nH+]c(C(F)(F)F)c1 | N | 877.5 |
| NC(=[OH+])c1ccnc(C(F)(F)F)c1 | O | 832.9 |